# Enthalpies of isomers (computed, isolated molecules, 298.15 K)

## C6H10O3S (±0.8 kJ/mol)

isomer	ΔH relative to the lowest isomer listed (kJ/mol)
C=CCO/C=C/S(C)(=O)=O	0
C=CCO/C=C\S(C)(=O)=O	11

## C9H16N2O2Si (±3 kJ/mol)

isomer	ΔH relative to the lowest isomer listed (kJ/mol)
COC(=O)c1[nH]c([Si](C)(C)C)nc1C	30
C[C@H](c1nc[nH]c1C(=O)O)[Si](C)(C)C	0
CNc1ccc([Si](C)(C)C/C=N\O)o1	316
CC(=O)N(C#N)C1([Si](C)(C)C)COC1	237

## C9H5N3 (±2 kJ/mol)

isomer	ΔH relative to the lowest isomer listed (kJ/mol)
N#Cc1cccc2nccnc12	0
N#Cc1ccnc2ccncc12	2

## C13H22N4 (±3 kJ/mol)

isomer	ΔH relative to the lowest isomer listed (kJ/mol)
c1n[nH]nc1CCC[C@H]1CCN[C@H]2CC[C@H]2C1	211
c1nc(C[C@H]2CCCC[C@H]3CCCN[C@@H]32)n[nH]1	61
CN[C@H]1CCc2nc(N)ncc2[C@@H]1C(C)(C)C	0